Calculated bonds broken and formed (gas phase, 298.15 K, bond dissociation enthalpies in kJ/mol, ±2 kJ/mol)

N#CCNC(=O)C(N)C(N)=O + chloromethane (CCl) → CNC(=O)C(N)C(=O)NCC#N + hydrogen chloride (Cl)
Broken: N-H in N#CCNC(=O)C(N)C(N)=O 479, C-Cl in chloromethane (CCl) 350
Formed: N-C in CNC(=O)C(N)C(=O)NCC#N 409, H-Cl in hydrogen chloride (Cl) 431
ΔH = 829 - 840 = -11 kJ/mol

CP(C)(=O)c1cccc(C(F)F)c1 + bromine (BrBr) → CP(C)(=O)c1cccc(Br)c1 + FC(F)Br
Broken: C-C in CP(C)(=O)c1cccc(C(F)F)c1 442, Br-Br in bromine (BrBr) 192
Formed: C-Br in CP(C)(=O)c1cccc(Br)c1 343, C-Br in FC(F)Br 293
ΔH = 634 - 636 = -2 kJ/mol

C=COCC(=C)C(F)F + ammonia (N) → NF + C=COCC(=C)CF
Broken: F-C in C=COCC(=C)C(F)F 447, N-H in ammonia (N) 449
Formed: F-N in NF 292, C-H in C=COCC(=C)CF 362
ΔH = 896 - 654 = 242 kJ/mol